Geometry, computed (isolated molecules, Å, at the energy minimum)

39
C12H17F3N4S3
H 0.287 -1.357 1.073
C 0.017 1.874 2.251
N 1.936 -0.590 -0.757
H -2.100 -3.748 -0.371
H -2.581 -1.741 -2.074
F -2.039 3.953 1.187
H -0.775 -0.290 -0.878
C -1.335 -0.419 0.051
C 0.512 0.735 1.401
C -0.369 -0.500 1.224
F -2.576 3.864 -0.895
N -3.138 -1.604 -1.238
C -2.241 -1.653 -0.094
H -0.760 2.094 -1.165
C 3.986 -0.739 -1.591
H -0.202 -3.751 -1.666
N -0.548 -2.839 -1.410
C -1.051 2.232 -0.122
H -0.989 1.784 2.634
C 0.157 2.058 0.766
H -0.857 -3.113 0.702
C -1.583 3.649 -0.029
C 2.600 -0.047 0.216
H -0.939 -0.683 2.139
C -1.403 -2.924 -0.227
H -2.842 -1.743 0.817
H 0.717 2.390 2.892
S 5.268 -1.116 -2.711
S 4.309 0.028 -0.079
C 1.996 0.454 1.496
F -0.610 4.527 -0.319
H 1.005 2.646 0.434
H 2.524 1.361 1.796
H 0.257 -2.247 -1.245
N 2.729 -0.994 -1.804
S -2.382 1.057 0.237
H 2.181 -0.286 2.281
H 4.419 -1.630 -3.609
H -3.579 -0.696 -1.313

Structure: NC[C@H](N)[C@@H]1C[C@]2(Cc3nnc(S)s3)C[C@@H]2[C@H](C(F)(F)F)S1

23
C9H10N2O2
C 0.769 1.182 1.600
H -3.512 0.781 -2.135
C 0.308 0.757 -0.783
C 1.119 -0.233 1.245
N 1.555 -2.650 -0.018
H 0.734 0.896 -1.773
C -2.940 -0.133 -2.262
H -0.049 2.679 0.213
O -1.539 0.133 -2.109
H -0.197 1.203 2.105
H -3.263 -0.864 -1.526
H 1.649 2.269 -0.053
O -1.975 0.830 -0.019
C 0.868 -0.479 -0.110
N 1.066 -1.627 -0.731
H 1.846 -1.214 3.030
H -3.052 -0.524 -3.266
C 0.674 1.867 0.221
C 1.811 -2.479 1.276
H 2.202 -3.355 1.774
H 1.506 1.648 2.252
C 1.612 -1.284 1.977
C -1.192 0.596 -0.907

Structure: COC(=O)[C@H]1CCc2ccnnc21

22
C7H13NO
H 0.757 1.416 1.833
C -0.209 -1.033 -1.751
H -1.059 1.478 -0.950
H -0.074 1.146 3.354
C 1.463 0.082 -0.329
C -0.680 -0.732 0.592
H -0.894 -1.882 -1.677
H -1.548 -1.322 0.322
H 1.307 1.151 -0.501
H 0.654 -1.385 -2.321
H -1.521 -0.476 2.445
O 1.530 -0.091 2.924
C -0.668 -0.206 1.837
H -1.093 -0.134 -3.557
H 2.154 -0.282 -1.089
C 0.373 0.643 2.494
N 0.240 -0.687 -0.421
H -1.739 1.995 -2.591
H 1.217 -0.941 3.241
H 1.916 -0.063 0.649
C -1.243 1.246 -1.991
C -0.885 0.076 -2.513

Structure: C=CCN(C)/C=C\CO

22
C8H12O2
C 2.306 1.077 0.217
H -2.250 -1.187 -1.282
H 1.902 2.095 0.347
O 3.342 0.901 -0.382
H 0.045 -0.181 -0.870
H -3.094 1.658 -2.035
C -2.849 0.611 -2.160
H -0.942 0.496 1.937
H 1.519 -2.158 1.085
C 1.468 -0.032 0.813
C -2.493 -0.142 -1.122
H 2.194 -1.612 -0.452
H -2.910 0.202 -3.158
C -1.015 0.295 0.873
H -2.764 1.384 0.337
H 1.385 0.182 1.884
C 2.133 -1.391 0.618
C 0.100 0.018 0.196
O 3.405 -1.460 1.225
H -3.063 -0.233 0.925
H 3.978 -0.877 0.719
C -2.398 0.355 0.285

Structure: C=CC/C=C/[C@H](C=O)CO